Geometry (computed, gas phase, Å, at the energy minimum):

**CS[C@@]1(F)CC[C@@H]2CSC[C@H]2C1, C9H15FS2**

Rotational constants (GHz): 1.644, 0.394, 0.350

27
CS[C@@]1(F)CC[C@@H]2CSC[C@H]2C1
H 3.17 0.94 -1.97
H -1.16 1.83 -2.35
H 1.26 -1.22 2.28
H -0.95 -1.16 -0.81
H 1.88 0.91 1.17
H -3.50 -1.23 0.87
C -0.48 -0.62 1.20
C 2.24 1.33 -1.57
H 2.45 2.18 -0.92
F -0.60 0.54 1.98
H -0.04 1.70 -0.23
C -0.34 1.13 -2.27
H -1.96 0.14 -0.15
C -0.01 0.78 -0.82
H -3.73 -1.89 2.50
H 2.92 -0.39 0.60
C -3.11 -1.24 1.89
C -0.94 -0.25 -0.20
H 1.06 -2.00 0.72
H 1.46 -0.65 -1.41
C 1.43 0.28 -0.83
H -0.58 0.23 -2.84
H -3.11 -0.24 2.31
S -1.44 -1.93 1.97
C 0.98 -1.05 1.24
S 1.18 1.88 -2.95
C 1.90 -0.01 0.59

**CS[C@@]1(F)CC[C@H]2CSC[C@@H]2C1, C9H15FS2**

Rotational constants (GHz): 1.337, 0.440, 0.404

27
CS[C@@]1(F)CC[C@H]2CSC[C@@H]2C1
H 0.87 0.82 1.63
H 1.65 2.23 -1.35
H -2.11 2.44 -0.34
C -0.61 -1.48 1.27
H -0.23 1.93 0.82
C 0.70 0.46 -0.48
C -1.04 -0.02 1.26
H 2.60 1.42 -0.09
C 0.02 -1.92 -0.05
H -0.72 -1.91 -0.85
S -2.51 0.12 0.22
F -1.38 0.33 2.57
C -2.81 1.89 0.27
C 1.81 -1.27 -1.77
C 0.11 0.89 0.84
H 1.05 -1.46 -2.53
H -1.47 -2.10 1.52
H 2.50 -2.11 -1.74
H 0.37 -2.95 0.04
C 1.91 1.26 -0.93
S 2.73 0.25 -2.21
H -0.07 0.53 -1.26
C 1.17 -0.99 -0.42
H 0.11 -1.59 2.08
H -2.79 2.25 1.30
H 1.94 -1.06 0.35
H -3.81 2.04 -0.12

**CS[C@@]1(F)CC[C@H]2CSC[C@H]2C1, C9H15FS2**

Rotational constants (GHz): 1.309, 0.462, 0.417

27
CS[C@@]1(F)CC[C@H]2CSC[C@H]2C1
S 2.09 0.49 2.03
S -0.27 -0.03 -3.22
H 0.43 2.14 0.47
H 1.26 -0.06 -0.73
H -1.36 -1.49 -0.07
H -1.48 1.94 -2.52
H -2.24 0.79 1.11
H 3.60 -1.10 2.86
C -0.64 -1.42 -2.10
H 2.01 -1.83 2.64
H -2.52 0.28 -1.22
C 2.75 -1.18 2.19
H -0.32 1.96 2.05
H 3.08 -1.58 1.24
C -0.21 1.49 1.07
H -2.02 2.29 0.22
F -0.28 -0.62 2.12
C -0.81 1.24 -2.03
C -1.51 0.51 -0.89
H 1.06 -1.58 0.13
H 0.07 1.79 -1.68
H 0.16 -2.15 -2.17
C -1.58 1.31 0.41
H -1.58 -1.89 -2.40
C -0.77 -0.82 -0.70
C 0.50 0.16 1.25
C 0.60 -0.61 -0.06